Deprotonation enthalpies (computed, gas phase, 298.15 K, machine-learned potential, ±0.4 kcal/mol):

OCCCCCl:

ion formed: atom; deprotonation enthalpy (kcal/mol)
[O-]CCCCCl: O; 368.2

OCCCCF:

[O-]CCCCF: O; 370.3